Calculated deprotonation enthalpies (isolated molecules, 298.15 K, ±0.5 kcal/mol)

**ONC1OCCCS1**

ion formed	atom	deprotonation enthalpy (kcal/mol)
[O-]NC1OCCCS1	O	369.6

**ONCCC1CC1**

ion formed	atom	deprotonation enthalpy (kcal/mol)
[O-]NCCC1CC1	O	377.0
O[N-]CCC1CC1	N	388.1

**ONCc1cnon1**

ion formed	atom	deprotonation enthalpy (kcal/mol)
[O-]NCc1cnon1	O	360.3
O[N-]Cc1cnon1	N	370.0

**ONCc1cocn1**

ion formed	atom	deprotonation enthalpy (kcal/mol)
[O-]NCc1cocn1	O	371.4
O[N-]Cc1cocn1	N	381.7

**ONCc1nnsn1**

ion formed	atom	deprotonation enthalpy (kcal/mol)
[O-]NCc1nnsn1	O	367.0
O[N-]Cc1nnsn1	N	372.8

**ONc1c[nH]nn1**

ion formed	atom	deprotonation enthalpy (kcal/mol)
ONc1c[n-]nn1	N	336.2
O[N-]c1c[nH]nn1	N	362.7
[O-]Nc1c[nH]nn1	O	364.2